Effects of one substituent (computed, gas phase, 298.15 K, from a machine-learned potential, ±0.02 eV):

Addition of hydrogen cyanide to the carbonyl group with C#N:

| substituent | molecule | product | reaction enthalpy (eV) |
| --- | --- | --- | --- |
| cyanomethyl | CC(=O)NCC(=O)CC#N | CC(=O)NCC(O)(C#N)CC#N | -0.632 |
| dihydroxyboryl | CC(=O)NCC(=O)B(O)O | CC(=O)NCC(O)(C#N)B(O)O | -0.746 |
| aminomethyl | CC(=O)NCC(=O)CN | CC(=O)NCC(O)(C#N)CN | -0.630 |
| hydroxymethyl | CC(=O)NCC(=O)CO | CC(=O)NCC(O)(C#N)CO | -0.689 |
| chloromethyl | CC(=O)NCC(=O)CCl | CC(=O)NCC(O)(C#N)CCl | -0.672 |
| 4-chlorophenyl | CC(=O)NCC(=O)c1ccc(Cl)cc1 | CC(=O)NCC(O)(C#N)c1ccc(Cl)cc1 | -0.450 |
| methyl | CC(=O)CNC(C)=O | CC(=O)NCC(C)(O)C#N | -0.556 |
| H | CC(=O)NCC=O | CC(=O)NCC(O)C#N | -0.680 |

Bond dissociation enthalpy:

| substituent | molecule | product | bond dissociation enthalpy (eV) |
| --- | --- | --- | --- |
| cyano | C=CCOCC#N | [CH2]C=C + N#CC[O] | 3.196 |
| formyl | C=CCOCC=O | [CH2]C=C + [O]CC=O | 3.068 |
| acetoxy | C=CCOCOC(C)=O | [CH2]C=C + CC(=O)OC[O] | 2.991 |
| methoxycarbonyl | C=CCOCC(=O)OC | [CH2]C=C + COC(=O)C[O] | 3.136 |
| H | C=CCOC | [CH2]C=C + C[O] | 3.049 |
| carboxy | C=CCOCC(=O)O | [CH2]C=C + [O]CC(=O)O | 3.102 |
| methyl | C=CCOCC | [CH2]C=C + CC[O] | 3.061 |
| hydroxymethyl | C=CCOCCO | [CH2]C=C + [O]CCO | 3.084 |

| substituent | molecule | product | bond dissociation enthalpy (eV) |
| --- | --- | --- | --- |
| aminomethyl | COC(=O)CNS(=O)(=O)CCN | COC(=O)CNS(=O)(=O)[CH]CN + [H] | 4.392 |
| dimethylamino | COC(=O)CNS(=O)(=O)CN(C)C | COC(=O)CNS(=O)(=O)[CH]N(C)C + [H] | 3.802 |
| fluoro | COC(=O)CNS(=O)(=O)CF | COC(=O)CNS(=O)(=O)[CH]F + [H] | 4.374 |
| acetoxy | COC(=O)CNS(=O)(=O)COC(C)=O | COC(=O)CNS(=O)(=O)[CH]OC(C)=O + [H] | 4.399 |
| methylthio | COC(=O)CNS(=O)(=O)CSC | COC(=O)CNS(=O)(=O)[CH]SC + [H] | 3.985 |
| bromo | COC(=O)CNS(=O)(=O)CBr | COC(=O)CNS(=O)(=O)[CH]Br + [H] | 4.288 |
| nitro | COC(=O)CNS(=O)(=O)C[N+](=O)[O-] | COC(=O)CNS(=O)(=O)[CH][N+](=O)[O-] + [H] | 4.284 |
| phenyl | COC(=O)CNS(=O)(=O)Cc1ccccc1 | COC(=O)CNS(=O)(=O)[CH]c1ccccc1 + [H] | 3.949 |